## Calculated isomers (isolated molecules, 298.15 K)

### C11H17N7OSi (±4 kJ/mol)

isomer: ΔH relative to the lowest isomer listed (kJ/mol)
Cc1nccc(Nc2ncc(N(O)[Si](C)(C)C)nn2)n1: 0.0
C[Si](C)(C)n1nnc(/C=N\OCCc2cnccn2)n1: 104.0

### C4H6BrNO2 (±0.8 kJ/mol)

O/N=C(/Br)C[C@@H]1CO1: 11.8
O/N=C(\Br)C[C@@H]1CO1: 0.0